Calculated positions (Å), relaxed molecules. Atoms in the order of the SMILES, hydrogens last

CC(=O)N/C=C\OS(C)(=O)=O

atom x y z
C1 1.647 -0.530 -2.900
C2 1.916 0.457 -1.796
O3 2.805 1.280 -1.842
N4 1.089 0.331 -0.701
C5 1.168 1.214 0.358
C6 0.476 1.115 1.492
O7 -0.337 -0.003 1.763
S8 -1.804 -0.002 1.142
C9 -2.466 -1.292 2.125
O10 -1.712 -0.446 -0.215
O11 -2.453 1.228 1.432
H12 2.357 -1.352 -2.808
H13 1.818 -0.041 -3.854
H14 0.638 -0.934 -2.864
H15 0.295 -0.289 -0.748
H16 1.855 2.034 0.217
H17 0.521 1.836 2.288
H18 -1.867 -2.185 1.979
H19 -2.464 -0.974 3.162
H20 -3.481 -1.450 1.770

C5=C6 Z: N4 and O7 on the same side

CC#C[C@@H]1NC(=O)[C@@H]1c1ccc(OC)cc1

atom x y z
C1 -1.831 1.480 -2.758
C2 -1.564 1.882 -1.382
C3 -1.330 2.194 -0.240
C4 -1.036 2.504 1.150
N5 0.124 3.370 1.374
C6 0.887 2.432 2.011
O7 2.013 2.449 2.432
C8 -0.251 1.395 1.954
C9 0.021 0.097 1.263
C10 -1.007 -0.844 1.135
C11 -0.810 -2.031 0.455
C12 0.437 -2.308 -0.112
O13 0.536 -3.500 -0.759
C14 1.791 -3.812 -1.333
C15 1.472 -1.392 0.014
C16 1.254 -0.195 0.700
H17 -1.312 2.134 -3.458
H18 -2.896 1.524 -2.975
H19 -1.487 0.461 -2.924
H20 -1.929 2.856 1.664
H21 0.362 4.271 0.993
H22 -0.698 1.240 2.936
H23 -1.978 -0.638 1.568
H24 -1.601 -2.759 0.353
H25 2.068 -3.083 -2.096
H26 2.573 -3.854 -0.572
H27 1.677 -4.790 -1.790
H28 2.446 -1.587 -0.407
H29 2.071 0.506 0.804

C=C[C@@H](N/C=C\C1CC1)OC(C)=O

atom x y z
C1 3.495 1.218 -0.203
C2 3.029 -0.007 -0.431
C3 1.759 -0.549 0.153
N4 0.844 0.444 0.593
C5 0.259 1.289 -0.350
C6 -0.923 1.897 -0.180
C7 -1.768 1.717 1.028
C8 -3.233 1.435 0.872
C9 -2.320 0.352 1.371
O10 1.208 -1.408 -0.896
C11 0.241 -2.247 -0.488
C12 -0.321 -3.031 -1.635
O13 -0.124 -2.336 0.660
H14 2.944 1.921 0.404
H15 4.439 1.533 -0.621
H16 3.587 -0.709 -1.036
H17 1.974 -1.195 1.002
H18 0.186 0.093 1.273
H19 0.849 1.458 -1.239
H20 -1.255 2.581 -0.949
H21 -1.504 2.331 1.882
H22 -3.916 1.885 1.576
H23 -3.607 1.341 -0.137
H24 -2.089 -0.462 0.699
H25 -2.385 0.076 2.413
H26 -0.856 -2.352 -2.297
H27 -0.998 -3.789 -1.258
H28 0.484 -3.487 -2.209

C3 [C@@H]: H17, N4, O10 clockwise seen from C2
C5=C6 Z: N4 and C7 on the same side

C[S@@](=O)/C=C/C=C/C=C/C(F)F

atom x y z
C1 0.918 -3.220 -3.482
S2 0.545 -1.484 -3.777
O3 -0.928 -1.369 -3.856
C4 1.034 -0.912 -2.174
C5 0.125 -0.332 -1.381
C6 0.431 0.230 -0.084
C7 -0.503 0.792 0.708
C8 -0.204 1.359 2.004
C9 -1.121 1.925 2.799
C10 -0.763 2.497 4.119
F11 -1.479 1.894 5.107
F12 -1.085 3.819 4.167
H13 1.976 -3.328 -3.248
H14 0.681 -3.754 -4.399
H15 0.295 -3.567 -2.661
H16 2.087 -0.992 -1.931
H17 -0.898 -0.286 -1.739
H18 1.461 0.190 0.254
H19 -1.533 0.831 0.369
H20 0.829 1.317 2.334
H21 -2.164 1.992 2.514
H22 0.295 2.398 4.359

C4=C5 E: S2 and C6 on opposite sides
C6=C7 E: C5 and C8 on opposite sides
C8=C9 E: C7 and C10 on opposite sides